Proton affinities (computed, gas phase, 298.15 K, machine-learned potential, ±0.5 kcal/mol):

CC(C(=O)CC=NO)c1nncs1:

| ion formed | atom | proton affinity (kcal/mol) |
| --- | --- | --- |
| CC(C(=O)CC=NO)c1[nH+]ncs1 | N | 221.7 |
| CC(C(=O)CC=NO)c1n[nH+]cs1 | N | 220.1 |
| CC(C(=O)CC=[NH+]O)c1nncs1 | N | 218.0 |

Cc1ccc(C(=C=O)Cc2ccncc2)cc1:

| ion formed | atom | proton affinity (kcal/mol) |
| --- | --- | --- |
| Cc1ccc(C(=C=O)Cc2cc[nH+]cc2)cc1 | N | 227.6 |
| Cc1ccc(C(=C=[OH+])Cc2ccncc2)cc1 | O | 172.7 |

CS(=O)(=O)N1CC(N)CC1=O:

| ion formed | atom | proton affinity (kcal/mol) |
| --- | --- | --- |
| CS(=O)(=O)N1CC([NH3+])CC1=O | N | 215.2 |
| CS(=O)(=O)N1CC(N)CC1=[OH+] | O | 211.4 |

CN(C)COC(=O)NCC#N:

| ion formed | atom | proton affinity (kcal/mol) |
| --- | --- | --- |
| C[NH+](C)COC(=O)NCC#N | N | 224.8 |

CC(=O)Nc1ncnc(Cl)n1:

| ion formed | atom | proton affinity (kcal/mol) |
| --- | --- | --- |
| CC(=O)Nc1ncnc(Cl)[nH+]1 | N | 213.2 |
| CC(=[OH+])Nc1ncnc(Cl)n1 | O | 210.3 |
| CC(=O)Nc1nc[nH+]c(Cl)n1 | N | 207.1 |

C=Cc1cccc(C(C)C)n1:

| ion formed | atom | proton affinity (kcal/mol) |
| --- | --- | --- |
| C=Cc1cccc(C(C)C)[nH+]1 | N | 230.1 |